Calculated conformers (gas phase, atoms numbered as in the SMILES, hydrogens last, from a machine-learned potential, ±0.4 kJ/mol):

CC(=O)O/N=C\C=C\c1ccc([N+](=O)[O-])cc1:

{"conformer": "1", "shape": "C1-C2-O4-N5 -1°; C2-O4-N5-C6 179°; N5-C6-C7-C8 -179°; C7-C8-C9-C10 -1°; C11-C12-N13-O14 179°", "delta_e_kj_per_mol": 0.00}
{"conformer": "2", "shape": "C1-C2-O4-N5 180°; C2-O4-N5-C6 -179°; N5-C6-C7-C8 180°; C7-C8-C9-C10 -178°; C11-C12-N13-O14 1°", "delta_e_kj_per_mol": 3.85}
{"conformer": "3", "shape": "C1-C2-O4-N5 178°; C2-O4-N5-C6 178°; N5-C6-C7-C8 -179°; C7-C8-C9-C10 4°; C11-C12-N13-O14 0°", "delta_e_kj_per_mol": 3.95}

CC(C)(C)/C=C/C=N:

{"conformer": "1", "shape": "C1-C2-C5-C6 0°; C5-C6-C7-N8 180°", "delta_e_kj_per_mol": 0.00}
{"conformer": "2", "shape": "C1-C2-C5-C6 -121°; C5-C6-C7-N8 179°", "delta_e_kj_per_mol": 2.98}
{"conformer": "3", "shape": "C1-C2-C5-C6 -121°; C5-C6-C7-N8 -2°", "delta_e_kj_per_mol": 11.52}
{"conformer": "4", "shape": "C1-C2-C5-C6 -122°; C5-C6-C7-N8 -31°", "delta_e_kj_per_mol": 14.78}

CC(C)(C)/C=C\C=N:

{"conformer": "1", "shape": "C1-C2-C5-C6 -180°; C5-C6-C7-N8 -180°", "delta_e_kj_per_mol": 0.00}
{"conformer": "2", "shape": "C1-C2-C5-C6 180°; C5-C6-C7-N8 -180°", "delta_e_kj_per_mol": 1.66}
{"conformer": "3", "shape": "C1-C2-C5-C6 -122°; C5-C6-C7-N8 179°", "delta_e_kj_per_mol": 2.26}
{"conformer": "4", "shape": "C1-C2-C5-C6 -70°; C5-C6-C7-N8 16°", "delta_e_kj_per_mol": 10.89}
{"conformer": "5", "shape": "C1-C2-C5-C6 -102°; C5-C6-C7-N8 58°", "delta_e_kj_per_mol": 15.52}

CC(C)(C)/C=C/C=N/C(F)(F)F:

{"conformer": "1", "shape": "C1-C2-C5-C6 0°; C5-C6-C7-N8 -180°; C7-N8-C9-F10 60°", "delta_e_kj_per_mol": 0.00}
{"conformer": "2", "shape": "C1-C2-C5-C6 -121°; C5-C6-C7-N8 0°; C7-N8-C9-F10 180°", "delta_e_kj_per_mol": 11.08}

CC(C)(C)/C=C/C=N\C(F)(F)F:

{"conformer": "1", "shape": "C1-C2-C5-C6 -122°; C5-C6-C7-N8 180°; C7-N8-C9-F10 -60°", "delta_e_kj_per_mol": 0.00}
{"conformer": "2", "shape": "C1-C2-C5-C6 0°; C5-C6-C7-N8 -42°; C7-N8-C9-F10 -159°", "delta_e_kj_per_mol": 24.30}

CC(C)(C)/C=C\C=N/C(F)(F)F:

{"conformer": "1", "shape": "C1-C2-C5-C6 180°; C5-C6-C7-N8 -180°; C7-N8-C9-F10 61°", "delta_e_kj_per_mol": 0.00}
{"conformer": "2", "shape": "C1-C2-C5-C6 1°; C5-C6-C7-N8 180°; C7-N8-C9-F10 -61°", "delta_e_kj_per_mol": 0.56}